## Conformers (calculated, isolated molecules, atoms numbered as in the SMILES, hydrogens last, machine-learned potential, ±0.004 eV)

### NC(=O)c1ccc(N(CB(O)O)c2nnno2)nc1

conformer	shape	relative energy (eV)
1	H20-N1-C2-O3 -8°; N1-C2-C4-C5 -162°; C6-C7-N8-C9 -145°; C7-N8-C9-B10 -87°; N8-C9-B10-O11 47°; hydrogen bond O11-H···N18 1.90 Å	0.000
2	H20-N1-C2-O3 -9°; N1-C2-C4-C5 17°; C6-C7-N8-C9 -158°; C7-N8-C9-B10 -90°; N8-C9-B10-O11 -104°; hydrogen bond O12-H···N18 2.09 Å	0.086
3	H20-N1-C2-O3 -9°; N1-C2-C4-C5 -165°; C6-C7-N8-C9 169°; C7-N8-C9-B10 62°; N8-C9-B10-O11 -152°	0.136
4	H20-N1-C2-O3 159°; N1-C2-C4-C5 -17°; C6-C7-N8-C9 -157°; C7-N8-C9-B10 109°; N8-C9-B10-O11 161°	0.194

### NC(=O)c1ccc(N)cc1C(=O)OC[N+](=O)[O-]

conformer	shape	relative energy (eV)
1	H18-N1-C2-O3 -158°; N1-C2-C4-C5 28°; C6-C7-N8-H22 -25°; C9-C10-C11-O12 -107°; C10-C11-O13-C14 -174°	0.000
2	H18-N1-C2-O3 -13°; N1-C2-C4-C5 121°; C6-C7-N8-H22 -159°; C9-C10-C11-O12 -21°; C10-C11-O13-C14 177°	0.010
3	H18-N1-C2-O3 -4°; N1-C2-C4-C5 -158°; C6-C7-N8-H22 158°; C9-C10-C11-O12 126°; C10-C11-O13-C14 170°; hydrogen bond N1-H···O12 1.92 Å	0.012
4	H18-N1-C2-O3 170°; N1-C2-C4-C5 -131°; C6-C7-N8-H22 -158°; C9-C10-C11-O12 -142°; C10-C11-O13-C14 174°	0.034

### NC(=O)c1ccc(/N=C/Oc2nnsn2)nc1

conformer	shape	relative energy (eV)
1	H18-N1-C2-O3 9°; N1-C2-C4-C5 164°; C6-C7-N8-C9 162°; N8-C9-O10-C11 -6°; C9-O10-C11-N12 -78°	0.000
2	H18-N1-C2-O3 -9°; N1-C2-C4-C5 -163°; C6-C7-N8-C9 -155°; N8-C9-O10-C11 -171°; C9-O10-C11-N12 -169°	0.013
3	H18-N1-C2-O3 -9°; N1-C2-C4-C5 19°; C6-C7-N8-C9 163°; N8-C9-O10-C11 -7°; C9-O10-C11-N12 -77°	0.024
4	H18-N1-C2-O3 159°; N1-C2-C4-C5 -19°; C6-C7-N8-C9 165°; N8-C9-O10-C11 -6°; C9-O10-C11-N12 -79°	0.026
5	H18-N1-C2-O3 159°; N1-C2-C4-C5 -20°; C6-C7-N8-C9 -160°; N8-C9-O10-C11 -172°; C9-O10-C11-N12 -168°	0.034

### NC(=O)c1ccc(/N=C\Oc2nnsn2)nc1

conformer	shape	relative energy (eV)
1	H18-N1-C2-O3 9°; N1-C2-C4-C5 165°; C6-C7-N8-C9 -120°; N8-C9-O10-C11 -178°; C9-O10-C11-N12 -175°	0.000
2	H18-N1-C2-O3 -8°; N1-C2-C4-C5 -165°; C6-C7-N8-C9 -120°; N8-C9-O10-C11 -168°; C9-O10-C11-N12 -168°	0.004
3	H18-N1-C2-O3 161°; N1-C2-C4-C5 166°; C6-C7-N8-C9 -112°; N8-C9-O10-C11 176°; C9-O10-C11-N12 -6°	0.027
4	H18-N1-C2-O3 10°; N1-C2-C4-C5 -19°; C6-C7-N8-C9 -122°; N8-C9-O10-C11 -170°; C9-O10-C11-N12 -168°	0.040
5	H18-N1-C2-O3 -158°; N1-C2-C4-C5 20°; C6-C7-N8-C9 -119°; N8-C9-O10-C11 -174°; C9-O10-C11-N12 13°	0.056

### NC(=O)c1ccc(NC(=O)Nc2c[nH]cn2)cc1

conformer	shape	relative energy (eV)
1	H19-N1-C2-O3 10°; N1-C2-C4-C5 163°; C6-C7-N8-C9 178°; C7-N8-C9-O10 -1°; N8-C9-N11-C12 -5°; hydrogen bond N8-H···N16 1.89 Å	0.000
2	H19-N1-C2-O3 11°; N1-C2-C4-C5 -17°; C6-C7-N8-C9 -179°; C7-N8-C9-O10 -2°; N8-C9-N11-C12 -10°; hydrogen bond N8-H···N16 1.89 Å	0.025
3	H19-N1-C2-O3 10°; N1-C2-C4-C5 -17°; C6-C7-N8-C9 6°; C7-N8-C9-O10 0°; N8-C9-N11-C12 -180°	0.084
4	H19-N1-C2-O3 -157°; N1-C2-C4-C5 -162°; C6-C7-N8-C9 7°; C7-N8-C9-O10 1°; N8-C9-N11-C12 179°	0.108

### NC(=O)c1ccc(NN(C(=O)O)C(F)(F)F)[nH]1

conformer	shape	relative energy (eV)
1	H18-N1-C2-O3 -167°; N1-C2-C4-C5 0°; C6-C7-N8-N9 -90°; C7-N8-N9-C10 94°; N8-N9-C10-O11 -11°	0.000
2	H18-N1-C2-O3 166°; N1-C2-C4-C5 0°; C6-C7-N8-N9 6°; C7-N8-N9-C10 100°; N8-N9-C10-O11 -10°	0.070
3	H18-N1-C2-O3 -9°; N1-C2-C4-C5 1°; C6-C7-N8-N9 102°; C7-N8-N9-C10 -93°; N8-N9-C10-O11 -164°	0.074
4	H18-N1-C2-O3 169°; N1-C2-C4-C5 -1°; C6-C7-N8-N9 -23°; C7-N8-N9-C10 98°; N8-N9-C10-O11 -170°	0.138